Proton affinities of COC=Cc1ccc(C(F)(F)F)cc1 (calculated, gas phase, 298.15 K, ±0.6 kcal/mol)

ion formed	atom	proton affinity (kcal/mol)
C[OH+]C=Cc1ccc(C(F)(F)F)cc1	O	181.3